Bonds broken and formed (computed, gas phase, 298.15 K, bond dissociation enthalpies in kJ/mol, ±2 kJ/mol)

COC(=O)CNC(=O)NCF + S (hydrogen sulfide) -> CS (methanethiol) + O=C(O)CNC(=O)NCF
Broken: C-O in COC(=O)CNC(=O)NCF 376.3, S-H in S (hydrogen sulfide) 380.5
Formed: C-S in CS (methanethiol) 311.1, O-H in O=C(O)CNC(=O)NCF 466.7
ΔH = 756.8 - 777.8 = -21.0 kJ/mol

CC(=O)OCCCCCBr + Br (hydrogen bromide) -> CC(=O)OBr + CCCCCBr
Broken: O-C in CC(=O)OCCCCCBr 375.1, Br-H in Br (hydrogen bromide) 364.7
Formed: O-Br in CC(=O)OBr 177.8, C-H in CCCCCBr 424.6
ΔH = 739.8 - 602.4 = 137.4 kJ/mol

CSCC(=O)Nc1cccc(C(C)C)c1 + CCl (chloromethane) -> CC(C)C (isobutane) + CSCC(=O)Nc1cccc(Cl)c1
Broken: C-C in CSCC(=O)Nc1cccc(C(C)C)c1 423.0, C-Cl in CCl (chloromethane) 349.7
Formed: C-C in CC(C)C (isobutane) 369.2, C-Cl in CSCC(=O)Nc1cccc(Cl)c1 404.6
ΔH = 772.7 - 773.8 = -1.1 kJ/mol

O=C(O)CNCC(F)(F)F + N (ammonia) -> NCNCC(F)(F)F + O=CO (formic acid)
Broken: C-C in O=C(O)CNCC(F)(F)F 357.2, N-H in N (ammonia) 448.6
Formed: C-N in NCNCC(F)(F)F 342.2, C-H in O=CO (formic acid) 411.6
ΔH = 805.8 - 753.8 = 52.0 kJ/mol

CCCCCCCSC + ClCl (chlorine) -> CCC(Cl)CCCCSC + Cl (hydrogen chloride)
Broken: C-H in CCCCCCCSC 411.6, Cl-Cl in ClCl (chlorine) 242.0
Formed: C-Cl in CCC(Cl)CCCCSC 357.4, H-Cl in Cl (hydrogen chloride) 431.1
ΔH = 653.6 - 788.5 = -134.9 kJ/mol

CS(=O)CCCl + N (ammonia) -> CS(=O)C(N)CCl + [H][H] (hydrogen)
Broken: C-H in CS(=O)CCCl 409.2, N-H in N (ammonia) 448.6
Formed: C-N in CS(=O)C(N)CCl 359.2, H-H in [H][H] (hydrogen) 435.4
ΔH = 857.8 - 794.6 = 63.2 kJ/mol